**Conformers, calculated (gas phase, atoms numbered as in the SMILES, hydrogens last, machine-learned potential, ±0.004 eV)**

**C=C(C)c1ccc(COC)s1**

conformer: shape, ΔE (eV)
1: C1-C2-C4-C5 -178°; C6-C7-C8-O9 127°; C7-C8-O9-C10 -65°, 0.000
2: C1-C2-C4-C5 -176°; C6-C7-C8-O9 -54°; C7-C8-O9-C10 -67°, 0.035
3: C1-C2-C4-C5 -23°; C6-C7-C8-O9 63°; C7-C8-O9-C10 65°, 0.080
4: C1-C2-C4-C5 12°; C6-C7-C8-O9 117°; C7-C8-O9-C10 177°, 0.092
5: C1-C2-C4-C5 -25°; C6-C7-C8-O9 -1°; C7-C8-O9-C10 180°, 0.123

**C=C(C)c1ccc(Cc2ccccc2)s1**

1: C1-C2-C4-C5 21°; C6-C7-C8-C9 6°; C7-C8-C9-C10 -93°, 0.000
2: C1-C2-C4-C5 20°; C6-C7-C8-C9 117°; C7-C8-C9-C10 -64°, 0.000
3: C1-C2-C4-C5 24°; C6-C7-C8-C9 -125°; C7-C8-C9-C10 60°, 0.001
4: C1-C2-C4-C5 -18°; C6-C7-C8-C9 -100°; C7-C8-C9-C10 89°, 0.019
5: C1-C2-C4-C5 23°; C6-C7-C8-C9 -57°; C7-C8-C9-C10 108°, 0.029

**C=C(C)c1ccc(S(C)(=O)=O)s1**

1: C1-C2-C4-C5 179°; C6-C7-S8-C9 -94°, 0.000
2: C1-C2-C4-C5 -19°; C6-C7-S8-C9 95°, 0.034
3: C1-C2-C4-C5 -24°; C6-C7-S8-C9 0°, 0.214

**C=CCc1ccc(-c2cccs2)s1**

1: C1-C2-C3-C4 -122°; C2-C3-C4-C5 -127°; C6-C7-C8-C9 -175°, 0.000
2: C1-C2-C3-C4 -4°; C2-C3-C4-C5 92°; C6-C7-C8-C9 -177°, 0.008
3: C1-C2-C3-C4 -116°; C2-C3-C4-C5 29°; C6-C7-C8-C9 173°, 0.011
4: C1-C2-C3-C4 122°; C2-C3-C4-C5 126°; C6-C7-C8-C9 -30°, 0.020
5: C1-C2-C3-C4 -120°; C2-C3-C4-C5 78°; C6-C7-C8-C9 -178°, 0.031

**C=CCc1ccc(Cc2ccccc2)s1**

1: C1-C2-C3-C4 -120°; C2-C3-C4-C5 -125°; C6-C7-C8-C9 -117°; C7-C8-C9-C10 -126°, 0.000
2: C1-C2-C3-C4 -122°; C2-C3-C4-C5 -122°; C6-C7-C8-C9 7°; C7-C8-C9-C10 -94°, 0.001
3: C1-C2-C3-C4 120°; C2-C3-C4-C5 124°; C6-C7-C8-C9 122°; C7-C8-C9-C10 -68°, 0.002
4: C1-C2-C3-C4 -122°; C2-C3-C4-C5 -120°; C6-C7-C8-C9 128°; C7-C8-C9-C10 126°, 0.003
5: C1-C2-C3-C4 117°; C2-C3-C4-C5 -25°; C6-C7-C8-C9 -2°; C7-C8-C9-C10 91°, 0.013

**C=CCc1ccc(F)s1**

1: C1-C2-C3-C4 122°; C2-C3-C4-C5 126°, 0.000
2: C1-C2-C3-C4 -6°; C2-C3-C4-C5 98°, 0.014
3: C1-C2-C3-C4 -121°; C2-C3-C4-C5 80°, 0.042